Calculated positions (Å), a relaxed molecule. Atoms in the order of the SMILES, hydrogens last

atom,x (Å),y (Å),z (Å)
C1,0.654,1.345,1.170
C2,1.226,0.627,0.207
C3,0.700,0.529,-1.198
O4,-0.541,1.177,-1.405
C5,-1.657,0.510,-1.039
C6,-1.760,-0.664,-0.401
B7,-3.159,-1.243,-0.093
O8,-4.274,-0.592,-0.536
O9,-3.351,-2.398,0.621
C10,2.479,-0.138,0.433
C11,3.770,0.542,0.602
O12,3.085,-0.033,1.714
H13,-0.252,1.901,0.984
H14,1.093,1.369,2.157
H15,0.623,-0.520,-1.501
H16,1.396,1.017,-1.881
H17,-2.535,1.067,-1.339
H18,-0.862,-1.173,-0.072
H19,-5.073,-1.046,-0.266
H20,-2.534,-2.799,0.916
H21,2.501,-1.142,0.019
H22,3.782,1.624,0.590
H23,4.687,0.039,0.319

Bonds of each atom but hydrogen, with their lengths:
C1: C2 1.330, H13 1.079, H14 1.080
C2: C1 1.330, C3 1.503, C10 1.485
C3: C2 1.503, O4 1.415, H15 1.095, H16 1.090
O4: C3 1.415, C5 1.351
C5: O4 1.351, C6 1.340, H17 1.082
C6: C5 1.340, B7 1.545, H18 1.083
B7: C6 1.545, O8 1.365, O9 1.371
O8: B7 1.365, H19 0.958
O9: B7 1.371, H20 0.957
C10: C2 1.485, C11 1.469, O12 1.421, H21 1.086
C11: C10 1.469, O12 1.427, H22 1.082, H23 1.084
O12: C10 1.421, C11 1.427

Double bonds: C1=C2, C5=C6

SMILES: C=C(CO/C=C/B(O)O)[C@H]1CO1